Computed positions (Å), a relaxed molecule. Atoms in the order of the SMILES, hydrogens last

## CSC[C@@](N)(O)C(=O)O

atom x y z
C1 2.495 1.096 0.147
S2 1.050 1.719 -0.734
C3 -0.292 0.982 0.212
C4 -0.532 -0.515 -0.054
N5 -0.718 -0.733 -1.463
O6 0.513 -1.299 0.473
C7 -1.826 -0.891 0.684
O8 -1.812 -1.269 1.826
O9 -2.939 -0.723 -0.023
H10 2.597 0.023 0.031
H11 2.423 1.351 1.202
H12 3.353 1.605 -0.284
H13 -1.183 1.549 -0.062
H14 -0.114 1.120 1.277
H15 -0.030 -0.194 -1.979
H16 -0.574 -1.712 -1.676
H17 0.226 -1.568 1.355
H18 -2.637 -0.538 -0.933